# Isomers (calculated, isolated molecules, 298.15 K, ±0.9 kJ/mol)

## C9H9ClO

isomer: ΔH relative to the lowest isomer listed (kJ/mol)
COc1ccc(/C=C/Cl)cc1: 0.0
COc1ccc(/C=C\Cl)cc1: 3.3

## C10H16S

C1CC[C@@H]2C[C@@H]3S[C@@H]3[C@@H]2CC1: 0.0
C1CC[C@@H]2C[C@@H]3S[C@@H]3[C@H]2CC1: 14.0

## C6H9BrOS

CSC/C=C/C(=O)CBr: 0.0
CSC/C=C\C(=O)CBr: 4.2

## C10H12ClN3O4

COC(=O)c1cnc(NC(=O)[C@@H]2CC[C@@H](Cl)N2)o1: 0.0
COC(=O)c1cnc(NC(=O)[C@@H]2CC[C@H](Cl)N2)o1: 0.7

## C5H8OS

C=COC/C=C\S: 0.0
C=COC/C=C/S: 0.6

## C12H12N2

C=C[C@@H](C#N)N/C=C/c1ccccc1: 0.0
C=C[C@@H](C#N)N/C=C\c1ccccc1: 3.3

## C11H11NO5

O=C(/C=C/CO)OCc1ccc([N+](=O)[O-])cc1: 0.0
O=C(/C=C\CO)OCc1ccc([N+](=O)[O-])cc1: 4.0

## C10H11N

C=CC/C=C/C=C/C=C\C#N: 0.0
C=CC/C=C/C=C/C=C/C#N: 1.6
C=CC/C=C/C=C\C=C/C#N: 7.3
C=CC/C=C/C=C\C=C\C#N: 7.9